Conformers, calculated (gas phase, atoms numbered as in the SMILES, hydrogens last, from a machine-learned potential, ±0.4 kJ/mol):

**CN(C)C(=O)C(=O)CC#N**

| conformer | shape | ΔE (kJ/mol) |
| --- | --- | --- |
| 1 | C1-N2-C4-O5 -178°; N2-C4-C6-O7 47°; C4-C6-C8-C9 65° | 0.0 |
| 2 | C1-N2-C4-O5 -4°; N2-C4-C6-O7 -36°; C4-C6-C8-C9 -176° | 1.4 |
| 3 | C1-N2-C4-O5 -178°; N2-C4-C6-O7 26°; C4-C6-C8-C9 -91° | 9.9 |

**N#CC[N@@]1C[C@@H]1c1ccc(C#N)cc1**

| conformer | shape | ΔE (kJ/mol) |
| --- | --- | --- |
| 1 | C2-C3-N4-C5 -34°; C5-C6-C7-C8 129° | 0.0 |
| 2 | C2-C3-N4-C5 84°; C5-C6-C7-C8 125° | 5.9 |
| 3 | C2-C3-N4-C5 -151°; C5-C6-C7-C8 -54° | 6.1 |